Computed reaction enthalpies from bond strengths (gas phase, 298.15 K, bond dissociation enthalpies in kJ/mol, ±2 kJ/mol)

CC(=O)NC1CCCCC1S(C)(=O)=O + water, O → CS(=O)(=O)O + acetamidocyclohexane, CC(=O)NC1CCCCC1
Broken: S-C in CC(=O)NC1CCCCC1S(C)(=O)=O 306.7, O-H in water, O 496.4
Formed: S-O in CS(=O)(=O)O 378.3, C-H in acetamidocyclohexane, CC(=O)NC1CCCCC1 416.2
ΔH = 803.1 - 794.5 = 8.6 kJ/mol

CC1CCC(N)CC1 + ammonia, N → hydrazine, NN + methylcyclohexane, CC1CCCCC1
Broken: N-C in CC1CCC(N)CC1 363.0, N-H in ammonia, N 448.6
Formed: N-N in hydrazine, NN 273.5, C-H in methylcyclohexane, CC1CCCCC1 414.3
ΔH = 811.6 - 687.8 = 123.8 kJ/mol